Calculated reaction enthalpies from bond strengths (isolated molecules, 298.15 K, bond dissociation enthalpies in kcal/mol, ±0.5 kcal/mol):

N#CCCCOC=O + OO -> O=CO + N#CCCCOO: ΔH -4.8 kcal/mol
  broken: C-O in N#CCCCOC=O 99.7, O-O in OO 50.1
  formed: C-O in O=CO 109.2, O-O in N#CCCCOO 45.4